Reaction enthalpies from bond strengths, calculated (gas phase, 298.15 K, bond dissociation enthalpies in kJ/mol, ±2 kJ/mol)

CCC(=O)CCC(=O)F + ClCl (chlorine) → CCl (chloromethane) + O=C(F)CCC(=O)CCl
Broken: C-C in CCC(=O)CCC(=O)F 355.6, Cl-Cl in ClCl (chlorine) 242.0
Formed: C-Cl in CCl (chloromethane) 349.7, C-Cl in O=C(F)CCC(=O)CCl 319.5
ΔH = 597.6 - 669.2 = -71.6 kJ/mol